Calculated effects of one substituent (gas phase)

**Length of the C-C bond**

{"substituent": "methylsulfonyl", "molecule": "CS(=O)(=O)CC#CC(F)F", "length_of_the_c_c_bond_angstrom": 1.450}
{"substituent": "methoxycarbonyl", "molecule": "COC(=O)CC#CC(F)F", "length_of_the_c_c_bond_angstrom": 1.454}
{"substituent": "H", "molecule": "CC#CC(F)F", "length_of_the_c_c_bond_angstrom": 1.457}
{"substituent": "isopropyl", "molecule": "CC(C)CC#CC(F)F", "length_of_the_c_c_bond_angstrom": 1.460}
{"substituent": "acetoxy", "molecule": "CC(=O)OCC#CC(F)F", "length_of_the_c_c_bond_angstrom": 1.461}
{"substituent": "4-cyanophenyl", "molecule": "N#Cc1ccc(CC#CC(F)F)cc1", "length_of_the_c_c_bond_angstrom": 1.463}

**Length of the C:C bond**

{"substituent": "dimethylamino", "molecule": "CN(C)c1coc(N(C)C)n1", "length_of_the_c_c_bond_angstrom": 1.355}
{"substituent": "amino", "molecule": "CN(C)c1coc(N)n1", "length_of_the_c_c_bond_angstrom": 1.355}
{"substituent": "acetamido", "molecule": "CC(=O)Nc1nc(N(C)C)co1", "length_of_the_c_c_bond_angstrom": 1.356}
{"substituent": "aminomethyl", "molecule": "CN(C)c1coc(CN)n1", "length_of_the_c_c_bond_angstrom": 1.358}
{"substituent": "isopropyl", "molecule": "CC(C)c1nc(N(C)C)co1", "length_of_the_c_c_bond_angstrom": 1.358}
{"substituent": "chloro", "molecule": "CN(C)c1coc(Cl)n1", "length_of_the_c_c_bond_angstrom": 1.359}
{"substituent": "methylsulfonyl", "molecule": "CN(C)c1coc(S(C)(=O)=O)n1", "length_of_the_c_c_bond_angstrom": 1.362}
{"substituent": "carbamoyl", "molecule": "CN(C)c1coc(C(N)=O)n1", "length_of_the_c_c_bond_angstrom": 1.364}
{"substituent": "carboxy", "molecule": "CN(C)c1coc(C(=O)O)n1", "length_of_the_c_c_bond_angstrom": 1.366}
{"substituent": "methoxycarbonyl", "molecule": "COC(=O)c1nc(N(C)C)co1", "length_of_the_c_c_bond_angstrom": 1.366}
{"substituent": "acetyl", "molecule": "CC(=O)c1nc(N(C)C)co1", "length_of_the_c_c_bond_angstrom": 1.366}
{"substituent": "formyl", "molecule": "CN(C)c1coc(C=O)n1", "length_of_the_c_c_bond_angstrom": 1.368}

**Length of the N:N bond**

{"substituent": "formyl", "molecule": "CC(=O)Oc1cc(C=O)n[nH]1", "length_of_the_n_n_bond_angstrom": 1.338}
{"substituent": "methoxycarbonyl", "molecule": "COC(=O)c1cc(OC(C)=O)[nH]n1", "length_of_the_n_n_bond_angstrom": 1.340}
{"substituent": "nitro", "molecule": "CC(=O)Oc1cc([N+](=O)[O-])n[nH]1", "length_of_the_n_n_bond_angstrom": 1.340}
{"substituent": "methylsulfonyl", "molecule": "CC(=O)Oc1cc(S(C)(=O)=O)n[nH]1", "length_of_the_n_n_bond_angstrom": 1.342}
{"substituent": "phenyl", "molecule": "CC(=O)Oc1cc(-c2ccccc2)n[nH]1", "length_of_the_n_n_bond_angstrom": 1.346}
{"substituent": "tert-butyl", "molecule": "CC(=O)Oc1cc(C(C)(C)C)n[nH]1", "length_of_the_n_n_bond_angstrom": 1.349}
{"substituent": "acetoxy", "molecule": "CC(=O)Oc1cc(OC(C)=O)[nH]n1", "length_of_the_n_n_bond_angstrom": 1.351}
{"substituent": "cyclopropyl", "molecule": "CC(=O)Oc1cc(C2CC2)n[nH]1", "length_of_the_n_n_bond_angstrom": 1.351}
{"substituent": "bromo", "molecule": "CC(=O)Oc1cc(Br)n[nH]1", "length_of_the_n_n_bond_angstrom": 1.352}
{"substituent": "acetamido", "molecule": "CC(=O)Nc1cc(OC(C)=O)[nH]n1", "length_of_the_n_n_bond_angstrom": 1.353}
{"substituent": "amino", "molecule": "CC(=O)Oc1cc(N)n[nH]1", "length_of_the_n_n_bond_angstrom": 1.360}
{"substituent": "methoxy", "molecule": "COc1cc(OC(C)=O)[nH]n1", "length_of_the_n_n_bond_angstrom": 1.360}